**Conformers of CC(=O)[C@@]1(C)C[C@H](OCCC(N)=O)SC[C@H]1N (computed, isolated molecules, atoms numbered as in the SMILES, hydrogens last, ±0.1 kcal/mol)**

| conformer | shape | energy above the lowest (kcal/mol) |
| --- | --- | --- |
| 1 | C1-C2-C4-C5 -82°; C6-C7-O8-C9 178°; C7-O8-C9-C10 176°; O8-C9-C10-C11 -61°; C9-C10-C11-N12 143°; C2 on C4 equatorial; C5 on C4 axial; O8 on C7 axial; N17 on C16 axial; hydrogen bond N17-H···O3 2.28 Å | 0.00 |
| 2 | C1-C2-C4-C5 47°; C6-C7-O8-C9 164°; C7-O8-C9-C10 -177°; O8-C9-C10-C11 180°; C9-C10-C11-N12 -170°; C2 on C4 equatorial; C5 on C4 axial; O8 on C7 axial; N17 on C16 axial | 1.99 |
| 3 | C1-C2-C4-C5 72°; C6-C7-O8-C9 163°; C7-O8-C9-C10 -83°; O8-C9-C10-C11 -176°; C9-C10-C11-N12 -170°; C2 on C4 equatorial; C5 on C4 axial; O8 on C7 axial; N17 on C16 axial | 2.26 |
| 4 | C1-C2-C4-C5 72°; C6-C7-O8-C9 172°; C7-O8-C9-C10 -70°; O8-C9-C10-C11 77°; C9-C10-C11-N12 41°; C2 on C4 equatorial; C5 on C4 axial; O8 on C7 axial; N17 on C16 axial | 2.59 |
| 5 | C1-C2-C4-C5 -86°; C6-C7-O8-C9 162°; C7-O8-C9-C10 -85°; O8-C9-C10-C11 -178°; C9-C10-C11-N12 171°; C2 on C4 equatorial; C5 on C4 axial; O8 on C7 axial; N17 on C16 axial | 4.00 |